Reaction enthalpies from bond strengths, computed (isolated molecules, 298.15 K, bond dissociation enthalpies in kcal/mol, from a machine-learned potential, ±0.5 kcal/mol):

CC(O)COP(=O)(O)O + hydrogen peroxide (OO) -> phosphoric acid (O=P(O)(O)O) + CC(O)COO; broken P-O in CC(O)COP(=O)(O)O 116.2, O-O in hydrogen peroxide (OO) 50.1; formed P-O in phosphoric acid (O=P(O)(O)O) 123.3, O-O in CC(O)COO 44.2; ΔH 166.3 - 167.5 = -1.2 kcal/mol